# Computed vibrations (isolated molecules, harmonic)

## COCCCC[Si](C)(C)C, C8H20OSi

Vibrational wavenumbers, cm⁻¹: 22, 46, 67, 89, 101, 126, 147, 162, 164, 183, 190, 201, 226, 237, 251, 295, 301, 369, 534, 616, 651, 674, 698, 703, 717, 747, 774, 799, 857, 859, 885, 907, 915, 1023, 1043, 1079, 1093, 1164, 1179, 1188, 1210, 1242, 1274, 1286, 1287, 1294, 1304, 1340, 1343, 1402, 1424, 1452, 1459, 1461, 1461, 1472, 1472, 1478, 1480, 1482, 1500, 1506, 1512, 1528, 2965, 2989, 2999, 3002, 3016, 3025, 3025, 3025, 3032, 3042, 3043, 3068, 3088, 3106, 3106, 3108, 3109, 3109, 3110, 3136
Zero-point energy: 167.3 kcal/mol
Entropy at 298.15 K (vibrations below 60 cm^-1 counted as 60): 520.6 J/(mol K)
Rotational constants (GHz): 2.158, 0.386, 0.372

## COCCCCc1ccc(N)cc1, C11H17NO

Vibrational wavenumbers, cm⁻¹: 27, 36, 43, 85, 106, 136, 188, 227, 258, 261, 296, 318, 325, 403, 415, 420, 482, 534, 576, 649, 653, 725, 732, 783, 828, 830, 850, 853, 917, 948, 953, 970, 1016, 1035, 1061, 1077, 1107, 1118, 1143, 1171, 1182, 1198, 1199, 1220, 1237, 1259, 1279, 1302, 1329, 1332, 1348, 1356, 1372, 1412, 1424, 1471, 1481, 1482, 1493, 1500, 1502, 1512, 1528, 1559, 1634, 1658, 1675, 2967, 2990, 3003, 3021, 3031, 3036, 3044, 3074, 3077, 3096, 3137, 3160, 3163, 3177, 3181, 3562, 3663
Zero-point energy: 165.7 kcal/mol
Entropy at 298.15 K (vibrations below 60 cm^-1 counted as 60): 488.1 J/(mol K)
Rotational constants (GHz): 1.961, 0.286, 0.278